**Geometry, computed (isolated molecules, Å, at the energy minimum)**

NS(=O)(=O)[C@H]1CCCS1, C4H9NO2S2:

18
C4H9NO2S2
H 2.2348 0.3952 2.8915
N 1.8798 0.7090 2.0002
H 1.8958 1.7120 1.8909
H -1.7757 0.7541 -0.4363
S 0.3958 0.0699 1.7141
H -1.3544 -1.5386 0.3451
S 1.2127 0.6049 -1.1017
O 0.2408 -1.0272 2.6193
H -2.2573 -0.2954 -1.7767
C -0.7439 -1.1298 -0.4596
H -0.5356 -1.9339 -1.1664
C 0.5972 -0.6231 0.0748
C -0.3482 0.6881 -2.0438
H 1.3269 -1.4194 0.2042
H -0.2125 0.1495 -2.9798
C -1.4150 0.0389 -1.1717
H -0.5642 1.7305 -2.2615
O -0.5769 1.1155 1.6575

Rotational constants (GHz): 2.178, 1.007, 0.864

NS(=O)(=O)[C@H]1CCCSC1, C5H11NO2S2:

21
C5H11NO2S2
C -0.0588 2.1432 -0.4753
N -0.9756 -2.8121 0.8534
H 0.2119 3.1127 -0.0524
C 0.5419 -0.7945 -0.9601
S 0.4715 0.2559 -2.4263
O 0.9447 -1.6436 1.9084
H -0.3015 -3.5568 0.9568
H 0.9874 1.0460 1.0577
C -0.0197 1.0971 0.6353
H 1.9202 1.7630 -1.2602
C -0.4021 -0.2920 0.1234
C 0.8900 1.8161 -1.6177
H -1.0742 2.2288 -0.8668
H -0.6961 1.3819 1.4399
H -1.8785 -3.0521 1.2368
H 0.2605 -1.7932 -1.2888
O -1.3882 -0.9416 2.4436
S -0.4106 -1.4118 1.5129
H 1.5623 -0.8282 -0.5773
H 0.8442 2.5746 -2.3975
H -1.4295 -0.2933 -0.2458

Rotational constants (GHz): 1.998, 0.647, 0.558

NS(=O)(=O)[C@H]1CCCc2cc(O/C=C/c3ccccc3)ccc21, C18H19NO3S:

42
C18H19NO3S
H 2.2732 4.8829 3.6003
C 2.7214 4.7276 2.6290
C 3.1760 1.9467 0.1078
H -2.2768 -5.8628 0.7510
H -2.2492 -3.9314 -1.8196
H 3.4107 6.7552 2.4465
C -3.5856 -2.2325 -1.7858
H 4.3572 4.1420 -0.8110
H 2.1940 2.6571 2.5733
C 2.2799 0.9987 0.3856
O -3.0539 -2.8555 1.3838
C -0.0489 -0.1854 -0.6088
H -4.5939 -0.3583 -1.4768
S -3.0464 -3.8334 0.3404
C 1.2020 -2.2472 -0.5831
H -3.3111 -2.0276 -2.8237
H -2.5414 0.7357 -0.3879
C 1.1508 -0.8619 -0.4567
C 3.8977 4.3055 0.1550
C -3.7694 -0.9190 -1.0369
N -1.8731 -4.9397 0.6793
C -2.4948 -0.0897 -1.0991
C 3.9572 5.5620 0.7453
C -2.4567 -3.0698 -1.1837
H 1.4917 1.1064 1.1212
C -1.1984 -2.2773 -0.9460
H 4.4669 6.3692 0.2383
H 2.1510 -2.7541 -0.4873
H -1.3473 -4.6786 1.5011
C 3.3640 5.7801 1.9832
C 2.6671 3.4713 2.0416
H -4.5047 -2.8161 -1.7978
C 0.0304 -2.9382 -0.8295
O 2.3421 -0.2231 -0.2270
H -0.0708 0.8956 -0.5660
O -4.2250 -4.5765 0.0134
H 0.0576 -4.0150 -0.9233
H -4.0303 -1.1219 0.0007
C -1.2344 -0.8848 -0.8539
H 3.8871 1.7567 -0.6866
H -2.4077 0.3634 -2.0917
C 3.2419 3.2438 0.7853

Rotational constants (GHz): 0.624, 0.085, 0.082

NS(=O)(=O)[C@H]1CCCc2cc(O/C=C\c3ccccc3)ccc21, C18H19NO3S:

42
C18H19NO3S
C 0.1906 -4.4789 -0.4192
H -2.1667 -7.4659 -1.0947
C -1.7512 2.4292 0.8365
H 2.6100 -0.5131 -0.3380
H -0.4029 3.4283 2.9812
C -0.8976 -4.3120 -1.2871
O 0.3938 -1.5912 -1.0052
H 3.0207 3.8825 -1.2357
H -0.1264 5.0618 2.3853
H -1.0460 -0.9843 -2.3644
C -1.5057 -6.6330 -0.9005
O 0.6522 4.6265 -1.0092
H -2.4803 2.3494 0.0293
H -2.5748 -5.3000 -2.1916
H 0.8575 -3.6527 -0.2335
C -0.4978 1.6811 0.4487
C 1.7550 0.1104 -0.1212
H -1.3904 4.4802 0.2917
C 0.7808 2.1577 0.7451
C 1.8921 1.3515 0.4723
C -0.2801 4.0292 2.0765
H 1.8153 3.4980 2.0633
C 0.4790 -0.3413 -0.4443
N 3.0002 4.2087 -0.2803
H -2.3863 4.2809 1.7235
C -0.6364 0.4249 -0.1488
H 2.8787 1.7155 0.7237
C -0.6830 -1.8403 -1.8099
C -0.4291 -6.7823 -0.0334
S 1.4947 4.7293 0.1416
C -1.7337 -5.4116 -1.5194
C 0.4152 -5.7018 0.2001
H -2.0292 -3.0986 -2.6808
H -2.1865 1.9105 1.6966
O 1.6663 5.9741 0.8264
H 1.2584 -5.8111 0.8679
C -1.5160 3.8892 1.1975
C 0.9741 3.5146 1.3690
H -0.2477 -7.7308 0.4518
C -1.2226 -3.0546 -1.9603
H 3.6825 4.9307 -0.0989
H -1.6269 0.0394 -0.3519

Rotational constants (GHz): 0.750, 0.086, 0.083

NS(=O)(=O)[C@H]1CCN(B(O)O)[C@H]1CCO, C6H15BN2O5S:

30
C6H15BN2O5S
C -1.2308 -0.2770 -0.7117
H -2.5136 3.0605 1.2902
H -2.3511 -1.8540 -1.6295
H 0.6836 1.4397 2.6359
N 0.9660 -0.8146 0.3319
B 1.8635 -1.7462 -0.2103
H -0.8647 -2.3960 -0.8573
C 0.8262 -0.5781 1.7724
O -0.2096 3.8333 1.0619
H -1.7200 0.4864 -1.3193
C 0.3484 1.3889 0.4824
S -0.6390 2.8219 0.1471
C 0.1942 0.8196 1.8904
O 1.9587 -1.8338 -1.5914
C -1.3060 -1.5977 -1.4617
H -0.8621 0.7503 2.1444
N -2.1699 2.4131 0.5954
H 2.6082 -2.4581 -1.9114
H 0.2540 -1.6000 -2.6019
H 1.8044 -0.6235 2.2473
H 0.7029 0.3496 -1.3895
H -1.7832 -0.3721 0.2266
H 3.1851 -3.1504 0.2496
H -2.7809 2.3404 -0.2050
O -0.6969 -1.5375 -2.7371
H 0.1960 -1.3339 2.2433
C 0.2068 0.1660 -0.4383
H 1.3565 1.7897 0.3511
O 2.5948 -2.5210 0.6600
O -0.6214 3.0344 -1.2655

Rotational constants (GHz): 0.859, 0.367, 0.304

NS(=O)(=O)[C@H]1CCN1, C3H8N2O2S:

16
C3H8N2O2S
O 1.2546 -1.3176 0.6227
H -1.8391 1.3387 1.2392
H 0.2514 2.6851 1.2100
S 0.0900 -1.3746 -0.2072
H -0.8906 0.0270 1.9812
H 1.6130 -1.7794 -1.7653
O -0.9464 -2.3316 0.0236
C -0.6753 0.2388 -0.2474
N 0.2349 1.3495 -0.4877
H 0.0667 -2.1685 -2.2899
C 0.3356 1.6289 0.9672
H 1.0902 1.1242 -0.9783
H 1.2187 1.1998 1.4376
C -0.9217 0.7616 1.1828
N 0.6353 -1.5273 -1.7554
H -1.5172 0.1456 -0.9331

Rotational constants (GHz): 3.299, 1.477, 1.366